# Reaction enthalpies from bond strengths (computed, gas phase, 298.15 K, bond dissociation enthalpies in kJ/mol, machine-learned potential, ±2 kJ/mol)

C=CCC(Cl)CCc1ccccc1 + chloromethane, CCl -> CC(Cl)CCc1ccccc1 + C=CCCl
Broken: C-C in C=CCC(Cl)CCc1ccccc1 310.3, C-Cl in chloromethane, CCl 349.7
Formed: C-C in CC(Cl)CCc1ccccc1 373.8, C-Cl in C=CCCl 290.4
ΔH = 660.0 - 664.2 = -4.2 kJ/mol

CCC1CC(=O)N(N(C)C)C1 + hydrogen fluoride, F -> CCC1CC(=O)N(F)C1 + dimethylamine, CNC
Broken: N-N in CCC1CC(=O)N(N(C)C)C1 291.2, F-H in hydrogen fluoride, F 570.3
Formed: N-F in CCC1CC(=O)N(F)C1 295.1, N-H in dimethylamine, CNC 392.6
ΔH = 861.5 - 687.7 = 173.8 kJ/mol